Computed enthalpies of isomers (gas phase, 298.15 K)

C9H13F3O2S (±1 kJ/mol):

isomer	ΔH relative to the lowest isomer listed (kJ/mol)
FC(F)(F)O[C@]12CCC[C@H]1COC[C@@H]2S	0.0
FC(F)(F)O[C@]12CCC[C@H]1COC[C@H]2S	5.6
FC(F)(F)O[C@]12CCC[C@@H]1COC[C@@H]2S	12.5
FC(F)(F)O[C@]12CCC[C@@H]1COC[C@H]2S	34.2

C8H11NO5 (±3 kJ/mol):

isomer	ΔH relative to the lowest isomer listed (kJ/mol)
CC(=O)NC(=O)CCC(=O)OC(C)=O	0.0
CC(=O)N[C@H]1C[C@H](OC(C)=O)OC1=O	15.4
COC(=O)[C@H]1CC(=O)N(C(=O)OC)C1	58.6
CC(=O)NCOC(=O)/C=C/OC(C)=O	82.7
COC(=O)/C=C/C(=O)OCNC(C)=O	99.9
CC(=O)C/C=N\OC(=O)CCC(=O)O	209.0
C=C[C@H](CC(C)=O)OC(=O)C[N+](=O)[O-]	445.8
C=C[C@H](CC(=O)O)OC/C=C/[N+](=O)[O-]	498.3